## Calculated geometry (isolated molecules, Å, at the energy minimum)

### C#C[C@@H]1C[C@H]1/C=C/c1ccc(OC)cc1, C14H14O

29
C14H14O
C -4.4419 4.6300 1.3198
C -3.8621 3.5897 1.1261
C -3.1563 2.3572 0.9085
C -2.9625 1.3916 2.0559
C -1.7868 2.1588 1.5456
C -0.7148 1.5215 0.7512
C -0.4588 0.2076 0.7292
C 0.5702 -0.4655 -0.0683
C 1.2928 0.1737 -1.0878
C 2.2639 -0.4963 -1.8034
C 2.5448 -1.8384 -1.5273
O 3.5161 -2.4063 -2.2890
C 3.8170 -3.7638 -2.0321
C 1.8360 -2.4971 -0.5300
C 0.8584 -1.8039 0.1831
H -4.9539 5.5449 1.4843
H -3.2795 1.9112 -0.0682
H -3.0355 0.3418 1.8175
H -3.3762 1.6812 3.0089
H -1.4763 2.9981 2.1542
H -0.1141 2.1980 0.1528
H -1.0450 -0.4435 1.3692
H 1.0850 1.2061 -1.3319
H 2.8181 -0.0050 -2.5903
H 4.1742 -3.9020 -1.0103
H 2.9462 -4.3996 -2.2005
H 4.6023 -4.0336 -2.7299
H 2.0271 -3.5329 -0.2972
H 0.3116 -2.3235 0.9597

Rotational constants (GHz): 2.792, 0.183, 0.175

### C#C[C@@H]1C[C@H]1/C=C\c1ccc(OC)cc1, C14H14O

29
C14H14O
C 3.7046 1.5474 0.7275
C 3.4559 0.7559 -0.1490
C 3.1191 -0.1748 -1.1900
C 2.9214 0.3151 -2.6021
C 1.7236 -0.0984 -1.8040
C 1.0157 -1.3497 -2.1282
C -0.1547 -1.7497 -1.6078
C -0.9416 -1.0763 -0.5666
C -2.3409 -1.1707 -0.5957
C -3.1260 -0.5571 0.3605
C -2.5278 0.1649 1.3956
O -3.3793 0.7330 2.2899
C -2.7978 1.4808 3.3397
C -1.1410 0.2507 1.4629
C -0.3627 -0.3697 0.4870
H 3.9380 2.2426 1.4946
H 3.5273 -1.1690 -1.0769
H 3.2443 -0.3449 -3.3941
H 3.0719 1.3681 -2.7803
H 1.1153 0.7040 -1.4117
H 1.4813 -1.9840 -2.8749
H -0.5897 -2.6605 -2.0036
H -2.8152 -1.7305 -1.3916
H -4.2041 -0.6237 0.3307
H -3.6248 1.8606 3.9300
H -2.2133 2.3165 2.9513
H -2.1611 0.8542 3.9665
H -0.6515 0.7818 2.2645
H 0.7133 -0.3165 0.5757

Rotational constants (GHz): 0.990, 0.325, 0.253

### C#C/C=C/[C@@H]1C[C@H]1B(O)O, C7H9BO2

19
C7H9BO2
C 2.5247 -0.3500 4.0121
C 1.6259 -0.2795 3.2078
C 0.5468 -0.1901 2.2827
C 0.6709 -0.4839 0.9801
C -0.4280 -0.4024 0.0137
C -0.4454 -1.3362 -1.1514
C -0.1094 0.1182 -1.3927
B -1.1603 1.0320 -2.0737
O -0.8448 2.1140 -2.8493
O -2.4810 0.7489 -1.8872
H 3.3188 -0.4169 4.7128
H -0.4112 0.1298 2.6741
H 1.6366 -0.8033 0.6018
H -1.3900 -0.1090 0.4110
H 0.3623 -2.0493 -1.2253
H -1.4084 -1.6820 -1.4938
H 0.9421 0.3234 -1.5539
H 0.0971 2.2596 -2.9281
H -3.0468 1.3768 -2.3406

Rotational constants (GHz): 3.433, 0.491, 0.474

### C#C/C=C\[C@@H]1C[C@@H]1B(O)O, C7H9BO2

19
C7H9BO2
C 2.6360 -1.2679 2.6830
C 1.9544 -0.3436 2.3066
C 1.1558 0.7584 1.8821
C 0.5361 0.8174 0.6918
C 0.6046 -0.2342 -0.3283
C 0.5468 0.1211 -1.7794
C -0.6331 -0.5943 -1.1690
B -1.9843 0.1477 -0.9778
O -3.1742 -0.5023 -0.7928
O -2.0162 1.5115 -1.0030
H 3.2353 -2.0798 3.0115
H 1.0598 1.5835 2.5744
H -0.0514 1.6951 0.4569
H 1.2247 -1.0795 -0.0661
H 1.1815 -0.4308 -2.4555
H 0.3992 1.1628 -2.0238
H -0.6860 -1.6546 -1.3853
H -3.0836 -1.4540 -0.7626
H -2.9057 1.8435 -0.8626

Rotational constants (GHz): 2.536, 0.653, 0.639